# Reaction thermochemistry, computed (isolated molecules, 298.15 K, ±0.8 kcal/mol)

reaction	type	reaction enthalpy (kcal/mol)	Gibbs energy of reaction (kcal/mol)
C=Cc1cc(C(=O)OCCl)nc(N)n1 + hydrogen chloride, Cl → C=Cc1cc(C(=O)OC)nc(N)n1 + chlorine, ClCl	reverse of the chlorination of a saturated carbon	27.8	27.0